Computed effects of one substituent (isolated molecules, 298.15 K, from a machine-learned potential, ±0.03 eV):

Bond dissociation enthalpy

| substituent | molecule | product | bond dissociation enthalpy (eV) |
| --- | --- | --- | --- |
| carbamoyl | CN(C)COC(=O)c1cccc(C(N)=O)c1 | CN(C)COC(=O)c1[c]c(C(N)=O)ccc1 + [H] | 4.853 |
| tert-butyl | CN(C)COC(=O)c1cccc(C(C)(C)C)c1 | CN(C)COC(=O)c1[c]c(C(C)(C)C)ccc1 + [H] | 4.867 |
| dimethylamino | CN(C)COC(=O)c1cccc(N(C)C)c1 | CN(C)COC(=O)c1[c]c(N(C)C)ccc1 + [H] | 4.881 |
| vinyl | C=Cc1cccc(C(=O)OCN(C)C)c1 | C=Cc1[c]c(C(=O)OCN(C)C)ccc1 + [H] | 4.892 |
| cyclopropyl | CN(C)COC(=O)c1cccc(C2CC2)c1 | CN(C)COC(=O)c1[c]c(C2CC2)ccc1 + [H] | 4.894 |
| acetyl | CC(=O)c1cccc(C(=O)OCN(C)C)c1 | CC(=O)c1[c]c(C(=O)OCN(C)C)ccc1 + [H] | 4.895 |
| isopropyl | CC(C)c1cccc(C(=O)OCN(C)C)c1 | CC(C)c1[c]c(C(=O)OCN(C)C)ccc1 + [H] | 4.896 |
| ethyl | CCc1cccc(C(=O)OCN(C)C)c1 | CCc1[c]c(C(=O)OCN(C)C)ccc1 + [H] | 4.922 |
| methyl | Cc1cccc(C(=O)OCN(C)C)c1 | Cc1[c]c(C(=O)OCN(C)C)ccc1 + [H] | 4.922 |
| aminomethyl | CN(C)COC(=O)c1cccc(CN)c1 | CN(C)COC(=O)c1[c]c(CN)ccc1 + [H] | 4.925 |
| H | CN(C)COC(=O)c1ccccc1 | CN(C)COC(=O)c1[c]cccc1 + [H] | 4.928 |
| mercapto | CN(C)COC(=O)c1cccc(S)c1 | CN(C)COC(=O)c1[c]c(S)ccc1 + [H] | 4.933 |
| methoxy | COc1cccc(C(=O)OCN(C)C)c1 | COc1[c]c(C(=O)OCN(C)C)ccc1 + [H] | 4.937 |
| methylthio | CSc1cccc(C(=O)OCN(C)C)c1 | CSc1[c]c(C(=O)OCN(C)C)ccc1 + [H] | 4.950 |
| hydroxy | CN(C)COC(=O)c1cccc(O)c1 | CN(C)COC(=O)c1[c]c(O)ccc1 + [H] | 4.960 |
| formyl | CN(C)COC(=O)c1cccc(C=O)c1 | CN(C)COC(=O)c1[c]c(C=O)ccc1 + [H] | 4.961 |
| acetoxy | CC(=O)Oc1cccc(C(=O)OCN(C)C)c1 | CC(=O)Oc1[c]c(C(=O)OCN(C)C)ccc1 + [H] | 4.966 |
| amino | CN(C)COC(=O)c1cccc(N)c1 | CN(C)COC(=O)c1[c]c(N)ccc1 + [H] | 4.971 |
| methoxycarbonyl | COC(=O)c1cccc(C(=O)OCN(C)C)c1 | COC(=O)c1[c]c(C(=O)OCN(C)C)ccc1 + [H] | 4.974 |
| hydroxymethyl | CN(C)COC(=O)c1cccc(CO)c1 | CN(C)COC(=O)c1[c]c(CO)ccc1 + [H] | 4.977 |
| carboxy | CN(C)COC(=O)c1cccc(C(=O)O)c1 | CN(C)COC(=O)c1[c]c(C(=O)O)ccc1 + [H] | 4.984 |
| bromo | CN(C)COC(=O)c1cccc(Br)c1 | CN(C)COC(=O)c1[c]c(Br)ccc1 + [H] | 4.986 |
| ethynyl | C#Cc1cccc(C(=O)OCN(C)C)c1 | C#Cc1[c]c(C(=O)OCN(C)C)ccc1 + [H] | 4.986 |
| trifluoromethyl | CN(C)COC(=O)c1cccc(C(F)(F)F)c1 | CN(C)COC(=O)c1[c]c(C(F)(F)F)ccc1 + [H] | 4.995 |
| methylsulfonyl | CN(C)COC(=O)c1cccc(S(C)(=O)=O)c1 | CN(C)COC(=O)c1[c]c(S(C)(=O)=O)ccc1 + [H] | 4.998 |
| cyano | CN(C)COC(=O)c1cccc(C#N)c1 | CN(C)COC(=O)c1[c]c(C#N)ccc1 + [H] | 5.005 |
| chloro | CN(C)COC(=O)c1cccc(Cl)c1 | CN(C)COC(=O)c1[c]c(Cl)ccc1 + [H] | 5.007 |
| fluoro | CN(C)COC(=O)c1cccc(F)c1 | CN(C)COC(=O)c1[c]c(F)ccc1 + [H] | 5.042 |
| nitro | CN(C)COC(=O)c1cccc([N+](=O)[O-])c1 | CN(C)COC(=O)c1[c]c([N+](=O)[O-])ccc1 + [H] | 5.056 |

| substituent | molecule | product | bond dissociation enthalpy (eV) |
| --- | --- | --- | --- |
| H | C[Si](C)(C)Cc1ccccc1 | C[Si](C)(C)Cc1cc[c]cc1 + [H] | 4.901 |
| methoxymethyl | COCc1cccc(C[Si](C)(C)C)c1 | COCc1[c]ccc(C[Si](C)(C)C)c1 + [H] | 4.902 |
| oxiranyl | C[Si](C)(C)Cc1cccc(C2CO2)c1 | C[Si](C)(C)Cc1cc[c]c(C2CO2)c1 + [H] | 4.913 |
| methylsulfonyl | C[Si](C)(C)Cc1cccc(S(C)(=O)=O)c1 | C[Si](C)(C)Cc1cc[c]c(S(C)(=O)=O)c1 + [H] | 4.979 |
| phenoxy | C[Si](C)(C)Cc1cccc(Oc2ccccc2)c1 | C[Si](C)(C)Cc1cc[c]c(Oc2ccccc2)c1 + [H] | 4.980 |
| cyano | C[Si](C)(C)Cc1cccc(C#N)c1 | C[Si](C)(C)Cc1cc[c]c(C#N)c1 + [H] | 4.981 |

Deprotonation enthalpy

| substituent | molecule | product | deprotonation enthalpy (eV) |
| --- | --- | --- | --- |
| nitro | C=CC(NC(=O)c1ccccc1)[N+](=O)[O-] | C=C[C-](NC(=O)c1ccccc1)[N+](=O)[O-] | 14.523 |
| formyl | C=CC(C=O)NC(=O)c1ccccc1 | C=C[C-](C=O)NC(=O)c1ccccc1 | 14.682 |
| acetyl | C=CC(NC(=O)c1ccccc1)C(C)=O | C=C[C-](NC(=O)c1ccccc1)C(C)=O | 14.767 |
| cyano | C=CC(C#N)NC(=O)c1ccccc1 | C=C[C-](C#N)NC(=O)c1ccccc1 | 14.849 |
| carboxy | C=CC(NC(=O)c1ccccc1)C(=O)O | C=C[C-](NC(=O)c1ccccc1)C(=O)O | 14.907 |
| methylsulfonyl | C=CC(NC(=O)c1ccccc1)S(C)(=O)=O | C=C[C-](NC(=O)c1ccccc1)S(C)(=O)=O | 14.942 |
| methoxycarbonyl | C=CC(NC(=O)c1ccccc1)C(=O)OC | C=C[C-](NC(=O)c1ccccc1)C(=O)OC | 14.976 |
| carbamoyl | C=CC(NC(=O)c1ccccc1)C(N)=O | C=C[C-](NC(=O)c1ccccc1)C(N)=O | 15.130 |